# Isomers of C10H12O2S (computed, isolated molecules, 298.15 K, from a machine-learned potential, ±0.2 kcal/mol)

isomer: ΔH relative to the lowest isomer listed (kcal/mol)
C=C(CO)CO/C=C/c1cccs1: 2.9
C=C(CO)CO/C=C\c1cccs1: 0.0